## Computed acidities (isolated molecules, 298.15 K, from a machine-learned potential, ±0.6 kcal/mol)

### FC(F)(F)c1ccc2nc(C3CC3)[nH]c2c1

| ion formed | atom | deprotonation enthalpy (kcal/mol) |
| --- | --- | --- |
| FC(F)(F)c1ccc2nc(C3CC3)[n-]c2c1 | N | 332.0 |

### NCc1cccc(CCC(=O)O)c1

| ion formed | atom | deprotonation enthalpy (kcal/mol) |
| --- | --- | --- |
| NCc1cccc(CCC(=O)[O-])c1 | O | 339.5 |
| NCc1cccc(C[CH-]C(=O)O)c1 | C | 361.7 |
| [NH-]Cc1cccc(CCC(=O)O)c1 | N | 389.1 |